# Computed deprotonation enthalpies of NC(=S)COC(F)(F)F (gas phase, 298.15 K, machine-learned potential, ±2 kJ/mol)

| ion formed | atom | deprotonation enthalpy (kJ/mol) |
| --- | --- | --- |
| [NH-]C(=S)COC(F)(F)F | N | 1410.6 |